Calculated conformers (isolated molecules, atoms numbered as in the SMILES, hydrogens last, machine-learned potential, ±0.1 kcal/mol):

Cc1cc([C@@H](Sc2ncncn2)C(F)(F)F)nnn1

conformer  shape                                                                       relative energy (kcal/mol)
1          C3-C4-C5-S6 -40°; C4-C5-S6-C7 -73°; C5-S6-C7-N8 178°; C4-C5-C13-F14 52°     0.00
2          C3-C4-C5-S6 -57°; C4-C5-S6-C7 -138°; C5-S6-C7-N8 -179°; C4-C5-C13-F14 -62°  0.10
3          C3-C4-C5-S6 149°; C4-C5-S6-C7 -143°; C5-S6-C7-N8 6°; C4-C5-C13-F14 179°     0.29
4          C3-C4-C5-S6 124°; C4-C5-S6-C7 -87°; C5-S6-C7-N8 1°; C4-C5-C13-F14 -72°      1.15
5          C3-C4-C5-S6 -109°; C4-C5-S6-C7 55°; C5-S6-C7-N8 -179°; C4-C5-C13-F14 -72°   2.74

O=Cc1ccc(OP(=O)(O)O)cc1

conformer  shape                                                                                         relative energy (kcal/mol)
1          O1-C2-C3-C4 180°; C5-C6-O7-P8 51°; C6-O7-P8-O9 -59°; O7-P8-O10-H17 108°; O7-P8-O11-H18 -150°  0.00
2          O1-C2-C3-C4 180°; C5-C6-O7-P8 138°; C6-O7-P8-O9 62°; O7-P8-O10-H17 -109°; O7-P8-O11-H18 149°  0.16
3          O1-C2-C3-C4 -180°; C5-C6-O7-P8 -52°; C6-O7-P8-O9 59°; O7-P8-O10-H17 49°; O7-P8-O11-H18 142°   0.87
4          O1-C2-C3-C4 0°; C5-C6-O7-P8 180°; C6-O7-P8-O9 -180°; O7-P8-O10-H17 -110°; O7-P8-O11-H18 108°  1.92